Reaction enthalpies from bond strengths, computed (gas phase, 298.15 K, bond dissociation enthalpies in kJ/mol, ±2 kJ/mol):

COc1ccc(CCCO)cc1 + N (ammonia) -> COc1ccc(CC(N)CO)cc1 + [H][H] (hydrogen)
Broken: C-H in COc1ccc(CCCO)cc1 417.1, N-H in N (ammonia) 448.6
Formed: C-N in COc1ccc(CC(N)CO)cc1 373.8, H-H in [H][H] (hydrogen) 435.4
ΔH = 865.7 - 809.2 = 56.5 kJ/mol

[N-]=[N+]=NC(=O)CCO + CCl (chloromethane) -> CC(O)CC(=O)N=[N+]=[N-] + Cl (hydrogen chloride)
Broken: C-H in [N-]=[N+]=NC(=O)CCO 398.0, C-Cl in CCl (chloromethane) 349.7
Formed: C-C in CC(O)CC(=O)N=[N+]=[N-] 365.9, H-Cl in Cl (hydrogen chloride) 431.1
ΔH = 747.7 - 797.0 = -49.3 kJ/mol

ClCCCc1ccc(Cl)cc1 + Br (hydrogen bromide) -> ClCCCBr + Clc1ccccc1 (chlorobenzene)
Broken: C-C in ClCCCc1ccc(Cl)cc1 437.8, Br-H in Br (hydrogen bromide) 364.7
Formed: C-Br in ClCCCBr 300.2, C-H in Clc1ccccc1 (chlorobenzene) 474.5
ΔH = 802.5 - 774.7 = 27.8 kJ/mol

OCc1cccc2cc(Cl)[nH]c12 + [H][H] (hydrogen) -> OCc1cccc2cc[nH]c12 + Cl (hydrogen chloride)
Broken: C-Cl in OCc1cccc2cc(Cl)[nH]c12 424.4, H-H in [H][H] (hydrogen) 435.4
Formed: C-H in OCc1cccc2cc[nH]c12 497.9, Cl-H in Cl (hydrogen chloride) 431.1
ΔH = 859.8 - 929.0 = -69.2 kJ/mol

C=CSC(C=C)C(N)=O + Cl (hydrogen chloride) -> C=CC(Cl)C(N)=O + C=CS
Broken: C-S in C=CSC(C=C)C(N)=O 205.1, Cl-H in Cl (hydrogen chloride) 431.1
Formed: C-Cl in C=CC(Cl)C(N)=O 272.3, S-H in C=CS 339.9
ΔH = 636.2 - 612.2 = 24.0 kJ/mol